Computed effects of one substituent (isolated molecules, 298.15 K, ±3 kJ/mol)

**Bond dissociation enthalpy**

substituent: molecule | product | bond dissociation enthalpy (kJ/mol)
tert-butyl: CC(=O)Nc1ccc(C(C)(C)C)cc1 | CC(=O)Nc1c[c]c(C(C)(C)C)cc1 + [H] | 466
isopropenyl: C=C(C)c1ccc(NC(C)=O)cc1 | C=C(C)c1[c]cc(NC(C)=O)cc1 + [H] | 468
4-methylphenyl: CC(=O)Nc1ccc(-c2ccc(C)cc2)cc1 | CC(=O)Nc1c[c]c(-c2ccc(C)cc2)cc1 + [H] | 470
ethyl: CCc1ccc(NC(C)=O)cc1 | CCc1[c]cc(NC(C)=O)cc1 + [H] | 470
benzyl: CC(=O)Nc1ccc(Cc2ccccc2)cc1 | CC(=O)Nc1c[c]c(Cc2ccccc2)cc1 + [H] | 471
methoxy: COc1ccc(NC(C)=O)cc1 | COc1[c]cc(NC(C)=O)cc1 + [H] | 471
hydroxymethyl: CC(=O)Nc1ccc(CO)cc1 | CC(=O)Nc1c[c]c(CO)cc1 + [H] | 471
carboxy: CC(=O)Nc1ccc(C(=O)O)cc1 | CC(=O)Nc1c[c]c(C(=O)O)cc1 + [H] | 476
cyano: CC(=O)Nc1ccc(C#N)cc1 | CC(=O)Nc1c[c]c(C#N)cc1 + [H] | 479
fluoro: CC(=O)Nc1ccc(F)cc1 | CC(=O)Nc1c[c]c(F)cc1 + [H] | 481
azido: CC(=O)Nc1ccc(N=[N+]=[N-])cc1 | CC(=O)Nc1c[c]c(N=[N+]=[N-])cc1 + [H] | 481

dimethylamino: CN(C)c1ccnc(-c2ccccc2)n1 | CN(C)c1[c]cnc(-c2ccccc2)n1 + [H] | 472
phenyl: c1ccc(-c2ccnc(-c3ccccc3)n2)cc1 | [c]1cnc(-c2ccccc2)nc1-c1ccccc1 + [H] | 475
ethyl: CCc1ccnc(-c2ccccc2)n1 | CCc1[c]cnc(-c2ccccc2)n1 + [H] | 479
vinyl: C=Cc1ccnc(-c2ccccc2)n1 | C=Cc1[c]cnc(-c2ccccc2)n1 + [H] | 479
isopropyl: CC(C)c1ccnc(-c2ccccc2)n1 | CC(C)c1[c]cnc(-c2ccccc2)n1 + [H] | 479
cyclopropyl: c1ccc(-c2nccc(C3CC3)n2)cc1 | [c]1cnc(-c2ccccc2)nc1C1CC1 + [H] | 480
aminomethyl: NCc1ccnc(-c2ccccc2)n1 | NCc1[c]cnc(-c2ccccc2)n1 + [H] | 480
H: c1ccc(-c2ncccn2)cc1 | [c]1cnc(-c2ccccc2)nc1 + [H] | 480
acetoxy: CC(=O)Oc1ccnc(-c2ccccc2)n1 | CC(=O)Oc1[c]cnc(-c2ccccc2)n1 + [H] | 481
mercapto: Sc1ccnc(-c2ccccc2)n1 | Sc1[c]cnc(-c2ccccc2)n1 + [H] | 482
ethynyl: C#Cc1ccnc(-c2ccccc2)n1 | C#Cc1[c]cnc(-c2ccccc2)n1 + [H] | 484
trifluoromethyl: FC(F)(F)c1ccnc(-c2ccccc2)n1 | FC(F)(F)c1[c]cnc(-c2ccccc2)n1 + [H] | 486
chloro: Clc1ccnc(-c2ccccc2)n1 | Clc1[c]cnc(-c2ccccc2)n1 + [H] | 486
methoxy: COc1ccnc(-c2ccccc2)n1 | COc1[c]cnc(-c2ccccc2)n1 + [H] | 486
cyano: N#Cc1ccnc(-c2ccccc2)n1 | N#Cc1[c]cnc(-c2ccccc2)n1 + [H] | 487
hydroxy: Oc1ccnc(-c2ccccc2)n1 | Oc1[c]cnc(-c2ccccc2)n1 + [H] | 487
methoxycarbonyl: COC(=O)c1ccnc(-c2ccccc2)n1 | COC(=O)c1[c]cnc(-c2ccccc2)n1 + [H] | 488
acetyl: CC(=O)c1ccnc(-c2ccccc2)n1 | CC(=O)c1[c]cnc(-c2ccccc2)n1 + [H] | 488
nitro: O=[N+]([O-])c1ccnc(-c2ccccc2)n1 | O=[N+]([O-])c1[c]cnc(-c2ccccc2)n1 + [H] | 490
carboxy: O=C(O)c1ccnc(-c2ccccc2)n1 | O=C(O)c1[c]cnc(-c2ccccc2)n1 + [H] | 492

**Proton affinity**

substituent: molecule | product | proton affinity (kJ/mol)
carboxy: CS(=O)(=O)C(=O)CCC(=O)C(=O)O | CS(=O)(=O)C(=O)CCC(=[OH+])C(=O)O | 802
cyanomethyl: CS(=O)(=O)C(=O)CCC(=O)CC#N | CS(=O)(=O)C(=O)CCC(=[OH+])CC#N | 806
H: CS(=O)(=O)C(=O)CCC=O | CS(=O)(=O)C(=O)CCC=[OH+] | 831
silyl: CS(=O)(=O)C(=O)CCC(=O)[SiH3] | CS(=O)(=O)C(=O)CCC(=[OH+])[SiH3] | 850
acetoxy: CC(=O)OC(=O)CCC(=O)S(C)(=O)=O | CC(=O)OC(=[OH+])CCC(=O)S(C)(=O)=O | 855
methoxy: COC(=O)CCC(=O)S(C)(=O)=O | COC(=[OH+])CCC(=O)S(C)(=O)=O | 866
methylthio: CSC(=O)CCC(=O)S(C)(=O)=O | CSC(=[OH+])CCC(=O)S(C)(=O)=O | 875
dimethylphosphino: CP(C)C(=O)CCC(=O)S(C)(=O)=O | CP(C)C(=[OH+])CCC(=O)S(C)(=O)=O | 883